Calculated conformers (gas phase, atoms numbered as in the SMILES, hydrogens last, from a machine-learned potential, ±0.004 eV):

CC(C)(C)c1ccccc1C(=O)[C@H]1CS1:

| conformer | shape | energy above the lowest (eV) |
| --- | --- | --- |
| 1 | C1-C2-C5-C6 -14°; C9-C10-C11-O12 -109°; C10-C11-C13-C14 -179° | 0.000 |
| 2 | C1-C2-C5-C6 14°; C9-C10-C11-O12 99°; C10-C11-C13-C14 -15° | 0.014 |
| 3 | C1-C2-C5-C6 -70°; C9-C10-C11-O12 -75°; C10-C11-C13-C14 -177° | 0.075 |
| 4 | C1-C2-C5-C6 -21°; C9-C10-C11-O12 73°; C10-C11-C13-C14 153° | 0.092 |

CC(C)(C)c1ccccc1C(=O)Nc1nc[nH]n1:

| conformer | shape | energy above the lowest (eV) |
| --- | --- | --- |
| 1 | C1-C2-C5-C6 -18°; C9-C10-C11-O12 -106°; C10-C11-N13-C14 15°; C11-N13-C14-N15 -166° | 0.000 |
| 2 | C1-C2-C5-C6 -18°; C9-C10-C11-O12 -109°; C10-C11-N13-C14 11°; C11-N13-C14-N15 32° | 0.013 |
| 3 | C1-C2-C5-C6 -134°; C9-C10-C11-O12 -111°; C10-C11-N13-C14 178°; C11-N13-C14-N15 -171° | 0.015 |

CC(C)(C)c1ccccc1COc1ccccc1:

| conformer | shape | energy above the lowest (eV) |
| --- | --- | --- |
| 1 | C1-C2-C5-C6 -128°; C9-C10-C11-O12 -20°; C10-C11-O12-C13 -77°; C11-O12-C13-C14 -173° | 0.000 |
| 2 | C1-C2-C5-C6 7°; C9-C10-C11-O12 -83°; C10-C11-O12-C13 180°; C11-O12-C13-C14 179° | 0.003 |
| 3 | C1-C2-C5-C6 -91°; C9-C10-C11-O12 114°; C10-C11-O12-C13 177°; C11-O12-C13-C14 -178° | 0.032 |
| 4 | C1-C2-C5-C6 -11°; C9-C10-C11-O12 -23°; C10-C11-O12-C13 178°; C11-O12-C13-C14 -178° | 0.038 |